# Electron affinities of radicals (calculated, isolated molecules, 298.15 K, ±0.5 kcal/mol)

radical: anion | electron affinity (kcal/mol)
[O]Cc1nc(O)c[nH]1: [O-]Cc1nc(O)c[nH]1 | 59.8
[O]c1c[nH]c(CO)n1: [O-]c1c[nH]c(CO)n1 | 41.5
OCC1=NC(O)=C[N]1: OCc1nc(O)c[n-]1 | 56.4
CCc1ccc([N]Cc2cc3ccccc3cn2)cc1F: CCc1ccc([N-]Cc2cc3ccccc3cn2)cc1F | 47.2
[CH2]C(=O)c1cc(C=O)ccn1: [CH2-]C(=O)c1cc(C=O)ccn1 | 53.7
[CH2]C(=O)CNC(=O)C(N)F: [CH2-]C(=O)CNC(=O)C(N)F | 56.8
CC(=O)[CH]NC(=O)C(N)F: CC(=O)[CH-]NC(=O)C(N)F | 46.3
CC(=O)C[N]C(=O)C(N)F: CC(=O)C[N-]C(=O)C(N)F | 80.8
CC(=O)CNC(=O)[C](N)F: CC(=O)CNC(=O)[C-](N)F | 30.1
COC(=O)C1=C[N]C(NC(C)=O)=N1: COC(=O)c1c[n-]c(NC(C)=O)n1 | 73.0
COC(=O)c1c[nH]c([N]C(C)=O)n1: COC(=O)c1c[nH]c([N-]C(C)=O)n1 | 72.1
[CH2]C(=O)Nc1nc(C(=O)OC)c[nH]1: [CH2-]C(=O)Nc1nc(C(=O)OC)c[nH]1 | 57.0